**Bond strengths of C=CN=CC=Cc1ccc([N+](=O)[O-])cc1 (calculated, gas phase, 298.15 K, some bonds left out, ±0.6 kcal/mol)**

bond,radicals formed,bond dissociation enthalpy (kcal/mol)
C-N,[CH]=C + [N]=CC=Cc1ccc([N+](=O)[O-])cc1,93.0
C-C,[CH]=NC=C + [CH]=Cc1ccc([N+](=O)[O-])cc1,107.5
C-C,[CH]=CC=NC=C + O=[N+]([O-])c1cc[c]cc1,118.9
C-H,[CH]=CN=CC=Cc1ccc([N+](=O)[O-])cc1 + [H],114.0
C-H,C=[C]N=CC=Cc1ccc([N+](=O)[O-])cc1 + [H],90.9
C-H,C=CN=[C]C=Cc1ccc([N+](=O)[O-])cc1 + [H],99.4
C-H,C=CN=C[C]=Cc1ccc([N+](=O)[O-])cc1 + [H],102.9
C-H,C=CN=CC=[C]c1ccc([N+](=O)[O-])cc1 + [H],104.5
C-H,C=CN=CC=Cc1[c]cc([N+](=O)[O-])cc1 + [H],113.0
C-H,C=CN=CC=Cc1c[c]c([N+](=O)[O-])cc1 + [H],115.6